Distorted molecules, computed positions (Å) and forces (kJ/mol/Å, ±0.9). Atoms in the order of the SMILES, hydrogens last

## CC(=O)/C(=C/c1ccc(C)cc1)C1CC1

Energy above the relaxed shape: 265.2 kJ/mol

{"atoms": ["C", "C", "O", "C", "C", "C", "C", "C", "C", "C", "C", "C", "C", "C", "C", "H", "H", "H", "H", "H", "H", "H", "H", "H", "H", "H", "H", "H", "H", "H", "H"],
 "positions": [[-2.13, 0.052, 3.557], [-2.433, -0.802, 2.339], [-3.298, -1.464, 2.203], [-1.49, -0.611, 1.173], [-0.505, 0.293, 1.237], [0.375, 0.712, 0.079], [1.674, 1.244, 0.458], [2.568, 1.675, -0.603], [2.312, 1.621, -1.96], [3.195, 2.055, -2.968], [0.983, 1.129, -2.327], [0.081, 0.747, -1.304], [-1.645, -1.544, -0.02], [-0.581, -2.226, -0.641], [-1.588, -3.037, 0.234], [-2.85, -0.252, 4.297], [-2.184, 1.077, 3.436], [-1.151, -0.137, 3.909], [-0.417, 0.832, 2.112], [1.993, 1.312, 1.414], [3.558, 1.984, -0.356], [3.945, 1.258, -3.227], [3.779, 2.89, -2.62], [2.584, 2.3, -3.934], [0.628, 1.129, -3.336], [-0.897, 0.303, -1.556], [-2.665, -1.302, -0.594], [-0.781, -2.421, -1.728], [0.345, -2.091, -0.426], [-2.239, -3.711, -0.205], [-1.112, -3.283, 1.208]],
 "forces": [[-80.4, -200.7, 56.8], [976.2, 780.6, -10.6], [-1010.2, -754.0, -55.6], [85.7, -98.6, -85.2], [-6.8, -41.2, -320.5], [227.6, 121.7, 141.5], [-133.3, -26.2, -558.4], [-73.8, -82.4, 142.3], [-491.7, -179.7, 144.6], [141.6, 8.7, -355.7], [81.4, 53.4, 252.6], [-44.1, -102.1, -17.0], [-527.6, 186.2, 142.6], [-524.7, -282.0, -425.5], [341.3, 187.4, 167.5], [-16.9, 0.3, 46.3], [-37.6, 196.7, -67.8], [97.0, -41.8, 44.0], [53.4, 114.0, 151.6], [76.7, 12.6, 283.6], [50.9, 37.4, 53.1], [-66.2, 61.0, 2.9], [17.1, 55.2, -23.3], [139.0, -20.9, 160.2], [7.1, -5.1, -45.3], [52.2, 56.0, -23.6], [245.8, -28.0, 76.9], [59.1, 26.8, 98.7], [543.0, 69.9, 166.4], [-105.6, -92.4, -69.4], [-75.8, -12.5, -73.8]]}

## CC(=O)/N=C/C=C\C(C)(C)C

Energy above the relaxed shape: 91.6 kJ/mol

{"atoms": ["C", "C", "O", "N", "C", "C", "C", "C", "C", "C", "C", "H", "H", "H", "H", "H", "H", "H", "H", "H", "H", "H", "H", "H", "H", "H"],
 "positions": [[-2.215, 2.587, -3.326], [-1.029, 1.835, -2.761], [0.056, 2.299, -2.72], [-1.294, 0.576, -2.256], [-0.682, 0.235, -1.199], [-0.781, -1.146, -0.605], [-0.158, -1.598, 0.52], [0.85, -0.977, 1.394], [1.199, -1.934, 2.536], [0.156, 0.318, 2.062], [2.075, -0.539, 0.684], [-3.087, 2.495, -2.577], [-2.594, 2.035, -4.164], [-1.943, 3.626, -3.499], [0.06, 0.844, -0.704], [-1.413, -1.738, -1.177], [-0.403, -2.621, 0.748], [0.305, -2.173, 3.051], [1.623, -2.806, 2.094], [1.852, -1.526, 3.215], [-0.125, 1.09, 1.444], [-0.718, 0.097, 2.641], [0.906, 0.728, 2.876], [2.812, -0.182, 1.36], [2.581, -1.362, 0.132], [1.86, 0.288, -0.038]],
 "forces": [[-109.9, -64.5, 187.6], [-179.4, 58.5, 6.5], [252.2, 117.5, -24.3], [-105.2, -130.9, 5.0], [97.5, -183.6, 113.2], [97.9, 227.4, 55.0], [-87.8, -40.9, -190.6], [-143.4, 200.4, 188.0], [-123.1, -2.4, -198.9], [293.5, -150.6, 287.3], [67.5, 21.9, -207.9], [131.2, 35.5, -87.7], [-0.6, 8.6, -75.3], [-16.4, -25.3, -23.2], [-11.5, 79.0, -5.7], [-106.7, -132.1, -54.2], [-5.1, -35.9, 15.5], [-83.8, -49.7, 51.8], [33.5, -83.5, -7.5], [161.6, 105.0, 138.5], [-18.4, 154.7, -173.8], [-54.6, -67.7, 21.2], [-119.9, -54.1, -162.8], [55.1, 47.9, 79.0], [-52.9, 37.9, 17.3], [28.5, -72.9, 46.0]]}